Reaction enthalpies from bond strengths, computed (gas phase, 298.15 K, bond dissociation enthalpies in kJ/mol, ±2 kJ/mol)

CSC(=O)CC(F)(F)F + O (water) -> OCC(F)(F)F + CSC=O; broken C-C in CSC(=O)CC(F)(F)F 340.8, O-H in O (water) 496.4; formed C-O in OCC(F)(F)F 397.9, C-H in CSC=O 369.5; ΔH 837.2 - 767.4 = 69.8 kJ/mol